## Computed reaction thermochemistry (gas phase, 298.15 K, ±3 kJ/mol)

reaction: type; reaction enthalpy (kJ/mol); ΔG (kJ/mol)
O=CC1CCC(=O)C(CO)C1 + ClCl → O=CC1CCC(=O)C(Cl)(CO)C1 + Cl: chlorination of a saturated carbon; -128; -125
CS(=O)C1CC2CCCC1C2 + ClCl → CS(=O)C1(Cl)CC2CCCC1C2 + Cl: chlorination of a saturated carbon; -120; -116